Calculated bond dissociation enthalpies (isolated molecules, 298.15 K, machine-learned potential, ±0.02 eV)

CC(C)(C)C(Br)CCF

bond	radicals formed	bond dissociation enthalpy (eV)
C-C	[CH3] + C[C](C)C(Br)CCF	3.544
C-C	C[C](C)C + FCC[CH]Br	3.711
C-Br	CC(C)(C)[CH]CCF + [Br]	3.091
C-C	CC(C)(C)[CH]Br + [CH2]CF	3.847
C-C	[CH2]C(Br)C(C)(C)C + [CH2]F	3.872
C-F	[CH2]CC(Br)C(C)(C)C + [F]	4.926
C-H	[CH2]C(C)(C)C(Br)CCF + [H]	4.404
C-H	CC(C)(C)[C](Br)CCF + [H]	4.210
C-H	CC(C)(C)C(Br)[CH]CF + [H]	4.203
C-H	CC(C)(C)C(Br)C[CH]F + [H]	4.337

CC(C)(C)C(Br)CCc1ccc(Cl)cc1

bond	radicals formed	bond dissociation enthalpy (eV)
C-C	[CH3] + C[C](C)C(Br)CCc1ccc(Cl)cc1	3.549
C-C	C[C](C)C + Clc1ccc(CC[CH]Br)cc1	3.718
C-Br	CC(C)(C)[CH]CCc1ccc(Cl)cc1 + [Br]	3.093
C-C	CC(C)(C)[CH]Br + [CH2]Cc1ccc(Cl)cc1	3.878
C-C	[CH2]C(Br)C(C)(C)C + [CH2]c1ccc(Cl)cc1	3.281
C-C	[CH2]CC(Br)C(C)(C)C + Clc1cc[c]cc1	4.562
C-Cl	CC(C)(C)C(Br)CCc1cc[c]cc1 + [Cl]	4.214
C-H	[CH2]C(C)(C)C(Br)CCc1ccc(Cl)cc1 + [H]	4.403
C-H	CC(C)(C)[C](Br)CCc1ccc(Cl)cc1 + [H]	4.196
C-H	CC(C)(C)C(Br)[CH]Cc1ccc(Cl)cc1 + [H]	4.137
C-H	CC(C)(C)C(Br)C[CH]c1ccc(Cl)cc1 + [H]	3.868
C-H	CC(C)(C)C(Br)CCc1[c]cc(Cl)cc1 + [H]	4.880
C-H	CC(C)(C)C(Br)CCc1c[c]c(Cl)cc1 + [H]	4.954